Distorted molecules: calculated positions (Å), relaxed positions (Å), forces (kJ/mol/Å, ±0.9) and work on the way back, half of force times distance (kJ/mol); atoms in the order of the SMILES, hydrogens last

**CC/N=C/C=C\[C@@H]1CO1**

atom x y z x0 y0 z0 Fx Fy Fz work
C1 0.885 2.768 2.285 0.869 2.781 2.357 -263.8 -28.5 797.2 30.6
C2 -0.227 1.851 2.028 -0.304 1.900 1.962 -417.2 82.4 -186.5 24.2
N3 0.018 0.477 1.724 0.147 0.537 1.751 72.8 -75.9 -78.5 1.4
C4 -0.107 0.010 0.514 -0.014 0.046 0.587 181.4 83.4 256.2 19.3
C5 0.502 -1.384 0.346 0.437 -1.307 0.291 -516.3 664.3 -562.4 57.8
C6 0.356 -1.874 -0.846 0.311 -1.934 -0.888 -158.5 -455.4 -378.3 25.2
C7 -0.509 -1.255 -2.085 -0.307 -1.389 -2.108 564.2 -1594.5 -153.0 165.6
C8 -1.093 -2.410 -3.119 -0.937 -2.293 -3.077 593.8 106.1 441.0 61.8
O9 0.291 -1.623 -3.286 0.355 -1.752 -3.332 -341.6 -59.0 51.1 -8.3
H10 0.527 3.806 2.462 0.531 3.791 2.580 -4.3 -76.9 -5.1 0.3
H11 1.471 2.793 1.533 1.598 2.831 1.549 458.7 -7.7 -451.6 25.4
H12 1.279 2.376 3.339 1.365 2.375 3.236 28.1 109.4 -233.8 13.2
H13 -0.803 2.346 1.200 -0.803 2.304 1.071 25.5 -47.0 -23.8 2.5
H14 -1.022 1.905 2.785 -1.033 1.880 2.774 61.1 -22.4 44.2 -0.3
H15 -0.387 0.762 -0.290 -0.491 0.627 -0.209 12.3 -128.6 44.1 9.8
H16 0.933 -1.799 1.059 0.910 -1.820 1.118 357.7 -328.0 614.3 17.5
H17 0.666 -3.082 -0.987 0.699 -2.940 -0.993 -59.7 342.8 -9.4 23.4
H18 -0.687 -0.391 -1.970 -0.648 -0.363 -2.093 -324.4 1106.0 74.5 4.6
H19 -1.826 -2.086 -3.717 -1.728 -1.918 -3.713 -230.5 100.1 -232.7 -3.4
H20 -0.917 -3.539 -2.923 -0.955 -3.355 -2.864 -39.3 229.2 -7.7 21.6

Sum of the work: 492.1 kJ/mol. Energy above the relaxed shape: 482.3 kJ/mol

**CC(=O)NC[C@@H](Cl)CN**

atom x y z x0 y0 z0 Fx Fy Fz work
C1 -1.143 2.617 -0.610 -1.127 2.587 -0.559 49.8 -91.3 310.5 9.7
C2 -0.109 1.530 -0.520 -0.080 1.504 -0.525 150.4 -117.8 -269.7 4.4
O3 0.424 1.020 -1.561 0.418 1.056 -1.547 -142.3 132.0 217.2 4.3
N4 0.261 1.110 0.699 0.262 1.058 0.710 78.0 -160.5 -60.6 3.9
C5 1.113 -0.071 0.884 1.167 -0.048 0.912 202.3 106.1 27.6 7.1
C6 0.446 -1.423 1.049 0.464 -1.388 1.065 33.7 79.7 24.1 1.9
Cl7 -0.647 -1.298 2.444 -0.636 -1.313 2.487 -34.6 -16.6 52.1 1.1
C8 -0.352 -1.791 -0.165 -0.336 -1.809 -0.157 87.2 -159.8 -2.5 2.1
N9 0.588 -1.919 -1.273 0.574 -1.955 -1.285 -67.2 -231.0 5.7 4.6
H10 -0.854 3.301 -1.323 -0.839 3.324 -1.302 49.2 146.9 -139.1 0.6
H11 -2.046 2.144 -0.878 -2.071 2.144 -0.873 -112.2 -37.0 -41.8 1.3
H12 -1.278 3.080 0.410 -1.267 3.071 0.406 6.4 -21.4 -116.0 0.4
H13 -0.221 1.385 1.503 -0.272 1.380 1.498 -83.2 62.0 95.2 1.7
H14 1.840 -0.128 0.046 1.824 -0.103 0.047 -71.6 6.1 26.6 0.7
H15 1.764 0.170 1.763 1.771 0.146 1.797 -67.7 -42.3 -46.0 -0.5
H16 1.227 -2.165 1.294 1.205 -2.151 1.293 -50.0 30.1 -24.7 0.8
H17 -1.134 -1.096 -0.329 -1.142 -1.087 -0.322 -81.5 81.2 -10.5 0.7
H18 -0.806 -2.773 0.051 -0.801 -2.770 0.061 7.3 35.3 -28.5 -0.1
H19 0.194 -2.563 -1.964 0.188 -2.590 -1.967 29.8 21.1 37.9 -0.4
H20 0.718 -1.078 -1.749 0.699 -1.056 -1.737 16.3 177.2 -57.5 1.4

Sum of the work: 45.5 kJ/mol. Energy above the relaxed shape: 45.4 kJ/mol

**Cc1ccc([C@@H](F)CC(C)(C)C)cc1**

atom x y z x0 y0 z0 Fx Fy Fz work
C1 1.151 4.142 2.828 1.197 4.292 2.927 114.9 792.6 411.9 82.5
C2 0.991 3.021 2.132 0.992 2.972 2.239 -753.5 -325.6 533.7 36.2
C3 -0.114 2.133 2.612 -0.023 2.104 2.642 315.5 -0.5 -275.2 10.2
C4 -0.182 0.904 1.898 -0.201 0.872 2.028 -542.8 104.9 774.0 53.8
C5 0.813 0.460 1.143 0.643 0.474 0.994 -15.6 -152.4 -507.6 38.1
C6 0.451 -0.870 0.398 0.426 -0.828 0.276 467.5 538.5 -670.8 46.4
F7 0.312 -1.797 1.184 -0.004 -1.792 1.194 -252.7 -599.7 535.4 41.1
C8 -0.614 -0.701 -0.798 -0.597 -0.692 -0.835 429.4 -85.3 -108.7 5.3
C9 -1.021 -1.769 -1.780 -0.853 -1.920 -1.727 417.2 -373.3 -51.7 61.9
C10 -1.819 -1.310 -2.993 -1.641 -1.436 -2.945 1630.9 -1229.8 -628.5 207.5
C11 0.289 -2.624 -2.318 0.462 -2.535 -2.199 426.1 961.1 535.9 111.5
C12 -1.609 -2.861 -0.996 -1.683 -2.978 -1.001 -440.1 -296.7 124.8 33.3
C13 1.690 1.365 0.578 1.661 1.330 0.590 92.9 128.0 31.3 -3.4
C14 1.773 2.731 1.250 1.829 2.568 1.201 533.3 -819.9 -1000.4 106.3
H15 1.728 4.105 3.792 1.816 4.173 3.817 -60.9 -22.5 -73.7 -4.4
H16 0.212 4.609 2.999 0.248 4.721 3.243 -112.4 11.9 106.9 11.7
H17 1.549 5.023 2.294 1.693 5.005 2.270 76.1 -69.7 -21.4 6.4
H18 -0.497 2.541 3.537 -0.684 2.399 3.447 -109.0 -68.2 -23.5 16.1
H19 -1.098 0.180 2.438 -0.990 0.208 2.358 269.0 151.8 -210.4 25.1
H20 1.471 -1.111 -0.077 1.378 -1.185 -0.120 -111.9 54.2 -41.7 4.1
H21 -1.478 -0.476 -0.428 -1.539 -0.357 -0.390 -498.9 178.7 272.5 31.0
H22 -0.360 0.095 -1.450 -0.245 0.129 -1.468 96.1 129.2 3.3 7.7
H23 -1.793 -2.273 -3.664 -1.896 -2.275 -3.593 -139.6 190.9 117.7 11.2
H24 -2.450 -0.886 -2.683 -2.570 -0.951 -2.639 -1632.1 948.0 621.9 80.8
H25 -1.153 -0.694 -3.499 -1.060 -0.720 -3.527 94.2 143.5 -105.6 4.0
H26 0.414 -3.296 -2.941 0.268 -3.312 -2.939 -94.8 -670.2 -590.3 11.7
H27 1.116 -2.898 -1.569 1.007 -2.996 -1.375 -189.1 10.7 17.1 11.4
H28 1.192 -1.904 -2.857 1.107 -1.785 -2.662 -250.3 -65.6 87.4 15.3
H29 -2.749 -2.634 -0.646 -2.636 -2.560 -0.673 251.2 13.2 14.6 14.5
H30 -1.980 -3.718 -1.675 -1.894 -3.811 -1.674 129.2 76.3 77.7 2.0
H31 -0.931 -3.270 -0.134 -1.165 -3.364 -0.126 -155.5 82.9 -162.2 13.6
H32 2.354 1.132 -0.360 2.329 1.031 -0.209 -121.6 28.5 207.3 15.7
H33 2.599 3.115 0.769 2.625 3.223 0.873 137.6 234.3 -1.7 14.4

Sum of the work: 1122.9 kJ/mol. Energy above the relaxed shape: 1075.0 kJ/mol

**O=C(O)[C@@H]1CC[C@H](CO)C1=O**

atom x y z x0 y0 z0 Fx Fy Fz work
O1 -2.354 1.172 -0.046 -2.433 1.142 -0.027 -174.1 -516.4 -25.7 14.4
C2 -2.329 -0.121 0.111 -2.257 -0.032 0.178 714.9 717.4 271.7 66.8
O3 -3.019 -1.089 -0.196 -3.137 -0.983 -0.168 -696.1 38.2 -317.2 38.7
C4 -1.094 -0.670 0.808 -1.025 -0.617 0.822 187.6 289.2 13.8 14.2
C5 -0.348 0.349 1.720 -0.297 0.389 1.716 -418.9 603.7 -444.9 2.3
C6 0.784 1.013 0.687 0.718 1.074 0.793 -298.7 604.5 554.5 57.7
C7 1.209 -0.066 -0.041 1.223 -0.056 -0.099 285.3 -172.4 -477.8 15.0
C8 1.919 0.449 -1.513 1.849 0.349 -1.423 -386.1 -328.4 90.8 34.0
O9 2.409 -0.653 -2.251 2.376 -0.757 -2.123 -276.8 -222.2 10.6 16.8
C10 0.021 -0.901 -0.215 -0.008 -0.922 -0.298 -195.4 -366.6 -430.9 24.6
O11 -0.158 -1.712 -1.189 -0.192 -1.694 -1.206 81.8 223.2 274.0 -1.7
H12 -3.811 -0.484 -0.579 -3.863 -0.535 -0.621 113.6 -255.1 35.6 2.8
H13 -1.320 -1.567 1.278 -1.298 -1.552 1.308 -36.9 -160.3 80.8 -0.4
H14 -1.014 1.221 2.299 -0.982 1.095 2.179 153.3 -237.0 -175.1 27.9
H15 0.153 -0.120 2.368 0.226 -0.151 2.506 365.4 -359.0 506.6 53.9
H16 0.175 1.871 0.139 0.208 1.824 0.187 142.0 -182.4 61.6 8.1
H17 1.573 1.543 1.372 1.518 1.563 1.343 -127.5 -88.3 -139.9 4.7
H18 1.954 -0.687 0.430 1.946 -0.671 0.452 45.2 -17.3 34.4 0.1
H19 2.773 0.959 -1.276 2.678 1.031 -1.245 154.6 200.2 59.0 0.8
H20 1.040 0.975 -2.003 1.103 0.880 -2.025 136.9 -17.0 30.0 4.8
H21 1.639 -1.391 -2.230 1.649 -1.375 -2.246 229.9 245.8 -12.2 3.2

Sum of the work: 388.4 kJ/mol. Energy above the relaxed shape: 391.2 kJ/mol

**CS(=O)(=O)c1cccc(CF)c1**

atom x y z x0 y0 z0 Fx Fy Fz work
C1 2.742 -0.378 -1.449 2.742 -0.378 -1.449 13.9 18.3 -0.5 0.0
S2 2.336 -0.377 0.270 2.336 -0.377 0.270 266.9 -118.2 -25.9 0.0
O3 2.810 -1.609 0.827 2.810 -1.609 0.827 91.0 -24.0 26.8 0.0
O4 2.751 0.883 0.815 2.751 0.883 0.815 -60.1 -23.5 -9.7 0.0
C5 0.712 -0.654 0.252 0.571 -0.415 0.275 -361.1 1102.7 101.2 158.4
C6 -0.086 -1.637 0.164 -0.086 -1.637 0.164 -70.2 -576.2 -45.4 0.0
C7 -1.473 -1.648 0.153 -1.473 -1.648 0.153 -123.5 95.2 8.2 0.0
C8 -2.188 -0.458 0.262 -2.188 -0.458 0.262 4.1 -133.9 -11.2 0.0
C9 -1.521 0.757 0.387 -1.521 0.757 0.387 170.7 35.8 2.8 0.0
C10 -2.271 2.046 0.559 -2.271 2.046 0.559 1.8 13.0 5.7 0.0
F11 -3.608 1.884 0.250 -3.608 1.884 0.250 -1.2 -2.4 -2.5 0.0
C12 -0.128 0.778 0.386 -0.128 0.778 0.386 100.9 -295.4 -39.7 0.0
H13 2.317 0.506 -1.916 2.317 0.506 -1.916 0.6 0.8 -4.3 0.0
H14 3.829 -0.352 -1.498 3.829 -0.352 -1.498 -0.8 2.3 -2.5 0.0
H15 2.363 -1.289 -1.903 2.363 -1.289 -1.903 -0.6 1.0 4.6 0.0
H16 0.485 -2.553 0.109 0.485 -2.553 0.109 -48.0 -80.8 -7.2 0.0
H17 -2.004 -2.586 0.069 -2.004 -2.586 0.069 9.1 3.0 -0.1 0.0
H18 -3.268 -0.468 0.255 -3.268 -0.468 0.255 -1.4 -3.2 -0.6 0.0
H19 -2.212 2.391 1.592 -2.212 2.391 1.592 -2.1 -1.0 0.2 0.0
H20 -1.868 2.820 -0.093 -1.868 2.820 -0.093 -1.1 -0.9 -0.1 0.0
H21 0.420 1.705 0.489 0.420 1.705 0.489 11.2 -12.4 0.2 0.0

Sum of the work: 158.4 kJ/mol. Energy above the relaxed shape: 181.1 kJ/mol